Electron affinities of radicals (calculated, gas phase, 298.15 K, machine-learned potential, ±2 kJ/mol)

| radical | anion | electron affinity (kJ/mol) |
| --- | --- | --- |
| C=CC1CCC(=O)[C](C)C1 | C=CC1CCC(=O)[C-](C)C1 | 151.2 |
| C=CC1C[CH]C(=O)C(C)C1 | C=CC1C[CH-]C(=O)C(C)C1 | 161.9 |
| [CH2]S(=O)(=O)C1C=CC=CC1=O | [CH2-]S(=O)(=O)C1C=CC=CC1=O | 268.1 |
| CS(=O)(=O)[C]1C=CC=CC1=O | CS(=O)(=O)[c-]1ccccc1=O | 305.5 |